Enthalpies of homolysis (computed, gas phase, 298.15 K, ±2 kJ/mol)

**CS(=O)(=O)CC=NCN**

{"bond": "C-S", "radicals_formed": "[CH3] + NCN=CC[S](=O)=O", "enthalpy_of_homolysis_kj_per_mol": 306.2}
{"bond": "C-S", "radicals_formed": "C[S](=O)=O + [CH2]C=NCN", "enthalpy_of_homolysis_kj_per_mol": 254.4}
{"bond": "C-C", "radicals_formed": "[CH2]S(C)(=O)=O + [CH]=NCN", "enthalpy_of_homolysis_kj_per_mol": 388.0}
{"bond": "C-N", "radicals_formed": "CS(=O)(=O)CC=[N] + [CH2]N", "enthalpy_of_homolysis_kj_per_mol": 303.0}
{"bond": "C-N", "radicals_formed": "[CH2]N=CCS(C)(=O)=O + [NH2]", "enthalpy_of_homolysis_kj_per_mol": 317.3}
{"bond": "C-H", "radicals_formed": "[CH2]S(=O)(=O)CC=NCN + [H]", "enthalpy_of_homolysis_kj_per_mol": 437.1}
{"bond": "C-H", "radicals_formed": "CS(=O)(=O)[CH]C=NCN + [H]", "enthalpy_of_homolysis_kj_per_mol": 391.4}
{"bond": "C-H", "radicals_formed": "CS(=O)(=O)C[C]=NCN + [H]", "enthalpy_of_homolysis_kj_per_mol": 411.4}
{"bond": "C-H", "radicals_formed": "CS(=O)(=O)CC=N[CH]N + [H]", "enthalpy_of_homolysis_kj_per_mol": 316.1}
{"bond": "N-H", "radicals_formed": "CS(=O)(=O)CC=NC[NH] + [H]", "enthalpy_of_homolysis_kj_per_mol": 427.1}

**COC1CC(SC)CO1**

{"bond": "C-O", "radicals_formed": "[CH3] + CSC1COC([O])C1", "enthalpy_of_homolysis_kj_per_mol": 353.9}
{"bond": "C-O", "radicals_formed": "C[O] + CSC1C[CH]OC1", "enthalpy_of_homolysis_kj_per_mol": 376.6}
{"bond": "C-S", "radicals_formed": "COC1C[CH]CO1 + C[S]", "enthalpy_of_homolysis_kj_per_mol": 296.3}
{"bond": "C-S", "radicals_formed": "COC1CC([S])CO1 + [CH3]", "enthalpy_of_homolysis_kj_per_mol": 309.5}
{"bond": "C-H", "radicals_formed": "[CH2]OC1CC(SC)CO1 + [H]", "enthalpy_of_homolysis_kj_per_mol": 406.3}
{"bond": "C-H", "radicals_formed": "CO[C]1CC(SC)CO1 + [H]", "enthalpy_of_homolysis_kj_per_mol": 404.1}
{"bond": "C-H", "radicals_formed": "COC1[CH]C(SC)CO1 + [H]", "enthalpy_of_homolysis_kj_per_mol": 413.4}
{"bond": "C-H", "radicals_formed": "COC1C[C](SC)CO1 + [H]", "enthalpy_of_homolysis_kj_per_mol": 385.1}
{"bond": "C-H", "radicals_formed": "[CH2]SC1COC(OC)C1 + [H]", "enthalpy_of_homolysis_kj_per_mol": 390.7}
{"bond": "C-H", "radicals_formed": "COC1CC(SC)[CH]O1 + [H]", "enthalpy_of_homolysis_kj_per_mol": 393.7}